## Enthalpies of isomers (computed, gas phase, 298.15 K)

### C10H13N4P (±1 kJ/mol)

{"isomer": "CP(C)[C@@H]1CCc2nncnc2[C@@H]1C#N", "enthalpy_above_the_lowest_of_these_kj_per_mol": 2}
{"isomer": "CP(C)[C@@H]1CCc2nncnc2[C@H]1C#N", "enthalpy_above_the_lowest_of_these_kj_per_mol": 0}

### C9H12O2S (±0.9 kJ/mol)

{"isomer": "CS/C=C/C=C\\C=C/CC(=O)O", "enthalpy_above_the_lowest_of_these_kj_per_mol": 10}
{"isomer": "CS/C=C/C=C\\C=C\\CC(=O)O", "enthalpy_above_the_lowest_of_these_kj_per_mol": 6}
{"isomer": "CS/C=C/C=C/C=C\\CC(=O)O", "enthalpy_above_the_lowest_of_these_kj_per_mol": 4}
{"isomer": "CS/C=C/C=C/C=C/CC(=O)O", "enthalpy_above_the_lowest_of_these_kj_per_mol": 0}

### C5H10N2O3 (±0.8 kJ/mol)

{"isomer": "CN(C)C/C(O)=C\\[N+](=O)[O-]", "enthalpy_above_the_lowest_of_these_kj_per_mol": 15}
{"isomer": "CN(C)C/C(O)=C/[N+](=O)[O-]", "enthalpy_above_the_lowest_of_these_kj_per_mol": 0}

### C7H10FN3O (±0.9 kJ/mol)

{"isomer": "F[C@@H]1CC[C@@H](Nc2cnno2)C1", "enthalpy_above_the_lowest_of_these_kj_per_mol": 3}
{"isomer": "F[C@@H]1CC[C@H](Nc2cnno2)C1", "enthalpy_above_the_lowest_of_these_kj_per_mol": 0}

### C10H15F4N3O (±1.2 kJ/mol)

{"isomer": "CC(=O)[C@@]12C[C@@](NCF)(C(F)(F)F)C[C@H]1NCN2", "enthalpy_above_the_lowest_of_these_kj_per_mol": 79}
{"isomer": "CC(=O)[C@@]12C[C@](NCF)(C(F)(F)F)C[C@H]1NCN2", "enthalpy_above_the_lowest_of_these_kj_per_mol": 77}
{"isomer": "CC(=O)[C@@]12C[C@](NCF)(C(F)(F)F)C[C@@H]1NCN2", "enthalpy_above_the_lowest_of_these_kj_per_mol": 11}
{"isomer": "CC(=O)[C@@]12C[C@@](NCF)(C(F)(F)F)C[C@@H]1NCN2", "enthalpy_above_the_lowest_of_these_kj_per_mol": 0}

### C10H12O (±0.9 kJ/mol)

{"isomer": "C=C(/C=C/C#CC)CC(C)=O", "enthalpy_above_the_lowest_of_these_kj_per_mol": 1}
{"isomer": "C=C(/C=C\\C#CC)CC(C)=O", "enthalpy_above_the_lowest_of_these_kj_per_mol": 0}

### C6H11NO2 (±1.7 kJ/mol)

{"isomer": "O/N=C\\[C@@H]1CCCCO1", "enthalpy_above_the_lowest_of_these_kj_per_mol": 206}
{"isomer": "COC1(NC(C)=O)CC1", "enthalpy_above_the_lowest_of_these_kj_per_mol": 108}
{"isomer": "CN1CCC[C@@H]1C(=O)O", "enthalpy_above_the_lowest_of_these_kj_per_mol": 0}
{"isomer": "O=CO[C@@H]1CCCCN1", "enthalpy_above_the_lowest_of_these_kj_per_mol": 0}

### C13H14N4O4 (±1.3 kJ/mol)

{"isomer": "O=C(O[C@@H]1CCC[C@@H]1C(=O)Nc1ncco1)c1cc[nH]n1", "enthalpy_above_the_lowest_of_these_kj_per_mol": 2}
{"isomer": "O=C(O[C@@H]1CCC[C@H]1C(=O)Nc1ncco1)c1cc[nH]n1", "enthalpy_above_the_lowest_of_these_kj_per_mol": 0}